Calculated effects of one substituent (isolated molecules, 298.15 K, ±0.5 kcal/mol):

Bond dissociation enthalpy:

substituent: molecule, product, bond dissociation enthalpy (kcal/mol)
dimethylamino: CN(C)c1cnc(F)nc1, CN(C)c1[c]nc(F)nc1 + [H], 105.6
carbamoyl: NC(=O)c1cnc(F)nc1, NC(=O)c1[c]nc(F)nc1 + [H], 105.7
tert-butyl: CC(C)(C)c1cnc(F)nc1, CC(C)(C)c1[c]nc(F)nc1 + [H], 106.3
methoxy: COc1cnc(F)nc1, COc1[c]nc(F)nc1 + [H], 106.7
cyclopropyl: Fc1ncc(C2CC2)cn1, Fc1n[c]c(C2CC2)cn1 + [H], 106.7
acetamido: CC(=O)Nc1cnc(F)nc1, CC(=O)Nc1[c]nc(F)nc1 + [H], 106.8
methylthio: CSc1cnc(F)nc1, CSc1[c]nc(F)nc1 + [H], 106.8
isopropyl: CC(C)c1cnc(F)nc1, CC(C)c1[c]nc(F)nc1 + [H], 106.9
vinyl: C=Cc1cnc(F)nc1, C=Cc1[c]nc(F)nc1 + [H], 106.9
acetyl: CC(=O)c1cnc(F)nc1, CC(=O)c1[c]nc(F)nc1 + [H], 107.1
hydroxy: Oc1cnc(F)nc1, Oc1[c]nc(F)nc1 + [H], 107.1
amino: Nc1cnc(F)nc1, Nc1[c]nc(F)nc1 + [H], 107.4
methyl: Cc1cnc(F)nc1, Cc1[c]nc(F)nc1 + [H], 107.5
hydroxymethyl: OCc1cnc(F)nc1, OCc1[c]nc(F)nc1 + [H], 107.5
ethyl: CCc1cnc(F)nc1, CCc1[c]nc(F)nc1 + [H], 107.5
aminomethyl: NCc1cnc(F)nc1, NCc1[c]nc(F)nc1 + [H], 107.6
phenyl: Fc1ncc(-c2ccccc2)cn1, Fc1n[c]c(-c2ccccc2)cn1 + [H], 107.7
benzyl: Fc1ncc(Cc2ccccc2)cn1, Fc1n[c]c(Cc2ccccc2)cn1 + [H], 107.9
H: Fc1ncccn1, Fc1n[c]ccn1 + [H], 108.0
formyl: O=Cc1cnc(F)nc1, O=Cc1[c]nc(F)nc1 + [H], 108.1
mercapto: Fc1ncc(S)cn1, Fc1n[c]c(S)cn1 + [H], 108.1
acetoxy: CC(=O)Oc1cnc(F)nc1, CC(=O)Oc1[c]nc(F)nc1 + [H], 108.7
trifluoromethyl: Fc1ncc(C(F)(F)F)cn1, Fc1n[c]c(C(F)(F)F)cn1 + [H], 108.9
ethynyl: C#Cc1cnc(F)nc1, C#Cc1[c]nc(F)nc1 + [H], 109.1
fluoro: Fc1cnc(F)nc1, Fc1[c]nc(F)nc1 + [H], 109.1
methoxycarbonyl: COC(=O)c1cnc(F)nc1, COC(=O)c1[c]nc(F)nc1 + [H], 109.1
bromo: Fc1ncc(Br)cn1, Fc1n[c]c(Br)cn1 + [H], 109.3
methylsulfonyl: CS(=O)(=O)c1cnc(F)nc1, CS(=O)(=O)c1[c]nc(F)nc1 + [H], 109.4
chloro: Fc1ncc(Cl)cn1, Fc1n[c]c(Cl)cn1 + [H], 109.4
cyano: N#Cc1cnc(F)nc1, N#Cc1[c]nc(F)nc1 + [H], 109.5
carboxy: O=C(O)c1cnc(F)nc1, O=C(O)c1[c]nc(F)nc1 + [H], 110.1
nitro: O=[N+]([O-])c1cnc(F)nc1, O=[N+]([O-])c1[c]nc(F)nc1 + [H], 110.5

Deprotonation enthalpy:

substituent: molecule, product, deprotonation enthalpy (kcal/mol)
formyl: O=CNC(=O)NC1CCC1, O=CNC(=O)[N-]C1CCC1, 345.3
4-chlorophenyl: O=C(Nc1ccc(Cl)cc1)NC1CCC1, O=C([N-]C1CCC1)Nc1ccc(Cl)cc1, 345.4
benzyl: O=C(NCc1ccccc1)NC1CCC1, O=C([N-]C1CCC1)NCc1ccccc1, 355.2
propynyl: CC#CNC(=O)NC1CCC1, CC#CNC(=O)[N-]C1CCC1, 355.3
H: NC(=O)NC1CCC1, NC(=O)[N-]C1CCC1, 358.3
dimethylamino: CN(C)NC(=O)NC1CCC1, CN(C)NC(=O)[N-]C1CCC1, 359.8